Calculated geometry and vibrations (isolated molecules, Å, at the energy minimum)

C#C[C@H]1CCC[C@@H]1NC(C)=O, C9H13NO

Vibrational wavenumbers, cm⁻¹: 41, 53, 81, 108, 141, 156, 204, 274, 335, 360, 422, 449, 492, 521, 530, 598, 638, 642, 645, 701, 788, 862, 897, 929, 937, 987, 1010, 1024, 1047, 1060, 1104, 1117, 1139, 1192, 1207, 1254, 1285, 1290, 1312, 1328, 1340, 1354, 1376, 1404, 1413, 1479, 1489, 1495, 1497, 1513, 1558, 1738, 2168, 3042, 3056, 3058, 3065, 3070, 3087, 3112, 3120, 3136, 3137, 3155, 3464, 3663
Zero-point energy: 128.9 kcal/mol
Entropy at 298.15 K (vibrations below 60 cm^-1 counted as 60): 443.4 J/(mol K)
Rotational constants (GHz): 1.468, 0.901, 0.655

24
C#C[C@H]1CCC[C@@H]1NC(C)=O
H 0.78 -0.53 2.98
H -1.48 0.91 2.94
H 4.56 0.13 0.12
H 0.96 1.17 2.53
C 3.52 0.05 0.32
H -1.22 2.22 0.95
H -2.03 -1.61 -3.23
O -1.48 -1.45 -0.68
C 0.07 0.81 -0.06
H -0.38 -2.21 -3.12
H -0.68 -0.58 -3.74
H 0.31 0.66 -2.16
H -2.09 0.86 0.25
H -1.48 -0.60 2.01
C 0.49 0.22 2.25
N -0.20 0.28 -1.38
C -1.18 1.14 0.78
H 0.66 1.71 -0.22
C 2.34 -0.06 0.55
C -0.93 -0.85 -1.59
H 0.57 -1.17 0.62
C -1.02 0.39 2.10
C -1.01 -1.33 -3.02
C 0.91 -0.15 0.82

C=C[C@]1(C(F)(F)NC(C)=O)O[C@H](C)CC[C@H]1C(F)F, C12H17F4NO2

Vibrational wavenumbers, cm⁻¹: 39, 56, 66, 72, 83, 91, 110, 123, 136, 160, 196, 197, 230, 239, 244, 260, 285, 307, 308, 338, 368, 396, 413, 476, 483, 509, 512, 533, 574, 582, 592, 605, 613, 651, 695, 740, 823, 835, 870, 881, 925, 953, 967, 971, 1006, 1019, 1031, 1037, 1047, 1056, 1067, 1076, 1106, 1119, 1134, 1166, 1178, 1189, 1213, 1231, 1242, 1263, 1278, 1328, 1331, 1338, 1349, 1369, 1389, 1395, 1414, 1414, 1418, 1428, 1434, 1448, 1482, 1484, 1494, 1495, 1506, 1508, 1511, 1688, 1776, 3029, 3044, 3047, 3048, 3069, 3073, 3090, 3118, 3128, 3133, 3133, 3148, 3164, 3181, 3193, 3262, 3600
Zero-point energy: 180.7 kcal/mol
Entropy at 298.15 K (vibrations below 60 cm^-1 counted as 60): 592.6 J/(mol K)
Rotational constants (GHz): 0.483, 0.327, 0.266

36
C=C[C@]1(C(F)(F)NC(C)=O)O[C@H](C)CC[C@H]1C(F)F
H -1.02 -3.38 -0.50
H 0.53 1.94 -1.99
H 1.31 -1.29 -1.20
C 1.20 0.32 0.07
C 3.19 -1.13 -0.41
H -0.94 0.62 2.32
H -2.63 -2.65 -0.66
C -0.08 1.05 -1.91
H -2.14 -3.41 0.87
C -1.80 -2.82 0.02
F -1.73 3.58 0.85
H -2.50 1.36 1.99
H 4.27 0.65 0.05
N 1.88 -0.71 -0.60
H -0.40 -1.66 1.16
C -0.66 2.78 0.60
C -0.23 0.47 -0.52
F 1.15 0.08 1.42
H -0.51 0.99 -3.96
C -2.29 -0.65 1.23
C -1.26 -1.49 0.51
F 1.86 1.51 -0.04
C 4.06 -0.32 0.50
H -2.02 1.54 -0.38
O -0.81 -0.81 -0.68
H -1.23 -0.38 -2.94
C -0.64 0.52 -2.99
C -1.73 0.71 1.57
H 4.98 -0.87 0.65
H 3.57 -0.13 1.46
H -2.61 -1.18 2.13
C -1.18 1.38 0.31
H -3.17 -0.55 0.58
O 3.58 -2.11 -1.01
F 0.11 2.80 1.71
H -0.10 3.23 -0.21